Deprotonation enthalpies of OCCC1NCCCO1, calculated (gas phase, 298.15 K, from a machine-learned potential, ±0.5 kcal/mol)

ion formed,atom,deprotonation enthalpy (kcal/mol)
OCCC1[N-]CCCO1,N,369.9
[O-]CCC1NCCCO1,O,370.7